Bond lengths and angles, computed (gas phase, atoms numbered as in the SMILES, hydrogens last):

**O=C(C1CCCCC1)[C@H]1CC[C@@H](Sc2cnno2)C1**

| bond | length (Å) |
| --- | --- |
| O1=C2 | 1.213 |
| C2-C3 | 1.515 |
| C3-C4 | 1.538 |
| C4-C5 | 1.525 |
| C5-C6 | 1.525 |
| C6-C7 | 1.525 |
| C7-C8 | 1.524 |
| C2-C9 | 1.522 |
| C9-C10 | 1.530 |
| C10-C11 | 1.525 |
| C11-C12 | 1.527 |
| C12-S13 | 1.821 |
| S13-C14 | 1.737 |
| C14:C15 | 1.357 |
| C15:N16 | 1.374 |
| N16:N17 | 1.254 |
| N17:O18 | 1.434 |
| C12-C19 | 1.544 |
| C8-C3 | 1.525 |
| C19-C9 | 1.554 |
| O18:C14 | 1.342 |

| angle | value (degrees) |
| --- | --- |
| O1-C2-C3 | 121.8 |
| O1-C2-C9 | 121.9 |
| C3-C2-C9 | 116.4 |
| C2-C3-C4 | 108.3 |
| C2-C3-C8 | 112.2 |
| C4-C3-C8 | 110.5 |
| C3-C4-C5 | 110.9 |
| C4-C5-C6 | 111.1 |
| C5-C6-C7 | 110.9 |
| C6-C7-C8 | 111.2 |
| C7-C8-C3 | 111.0 |
| C2-C9-C10 | 112.0 |
| C2-C9-C19 | 109.4 |
| C10-C9-C19 | 105.2 |

**Fc1ccc(COC(=S)CS)cc1**

| bond | length (Å) |
| --- | --- |
| F1-C2 | 1.343 |
| C2:C3 | 1.384 |
| C3:C4 | 1.389 |
| C4:C5 | 1.394 |
| C5-C6 | 1.501 |
| C6-O7 | 1.440 |
| O7-C8 | 1.330 |
| C8=S9 | 1.630 |
| C8-C10 | 1.500 |
| C10-S11 | 1.817 |
| C5:C12 | 1.391 |
| C12:C13 | 1.390 |
| C13:C2 | 1.382 |

| angle | value (degrees) |
| --- | --- |
| F1-C2-C3 | 118.8 |
| F1-C2-C13 | 118.8 |
| C3-C2-C13 | 122.4 |
| C2-C3-C4 | 118.4 |
| C3-C4-C5 | 120.6 |
| C4-C5-C6 | 120.1 |
| C4-C5-C12 | 119.4 |
| C6-C5-C12 | 120.5 |
| C5-C6-O7 | 111.2 |
| C6-O7-C8 | 118.4 |
| O7-C8-S9 | 126.7 |
| O7-C8-C10 | 110.0 |
| S9-C8-C10 | 123.3 |
| C8-C10-S11 | 110.0 |

**C=C[C@@H](C[C@@H](C=C)C(=O)O)OC**

| bond | length (Å) |
| --- | --- |
| C1=C2 | 1.332 |
| C2-C3 | 1.499 |
| C3-C4 | 1.519 |
| C4-C5 | 1.538 |
| C5-C6 | 1.501 |
| C6=C7 | 1.331 |
| C5-C8 | 1.510 |
| C8=O9 | 1.202 |
| C8-O10 | 1.353 |
| C3-O11 | 1.420 |
| O11-C12 | 1.412 |

| angle | value (degrees) |
| --- | --- |
| C1-C2-C3 | 123.9 |
| C2-C3-C4 | 110.9 |
| C2-C3-O11 | 111.3 |
| C4-C3-O11 | 106.7 |
| C3-C4-C5 | 112.3 |
| C4-C5-C6 | 111.6 |
| C4-C5-C8 | 108.6 |
| C6-C5-C8 | 111.4 |
| C5-C6-C7 | 123.3 |
| C5-C8-O9 | 125.6 |
| C5-C8-O10 | 112.1 |
| O9-C8-O10 | 122.3 |
| C3-O11-C12 | 112.6 |

**O=C(CBr)O/N=C/OC(F)(F)F**

| bond | length (Å) |
| --- | --- |
| O1=C2 | 1.193 |
| C2-C3 | 1.504 |
| C3-Br4 | 1.938 |
| C2-O5 | 1.371 |
| O5-N6 | 1.409 |
| N6=C7 | 1.266 |
| C7-O8 | 1.356 |
| O8-C9 | 1.372 |
| C9-F10 | 1.320 |
| C9-F11 | 1.323 |
| C9-F12 | 1.317 |

| angle | value (degrees) |
| --- | --- |
| O1-C2-C3 | 124.2 |
| O1-C2-O5 | 117.5 |
| C3-C2-O5 | 118.3 |
| C2-C3-Br4 | 109.2 |
| C2-O5-N6 | 113.3 |
| O5-N6-C7 | 108.1 |
| N6-C7-O8 | 122.2 |
| C7-O8-C9 | 119.7 |
| O8-C9-F10 | 112.0 |
| O8-C9-F11 | 111.9 |
| O8-C9-F12 | 106.1 |
| F10-C9-F11 | 108.8 |
| F10-C9-F12 | 109.0 |
| F11-C9-F12 | 108.8 |

**O=C(CBr)O/N=C\OC(F)(F)F**

| bond | length (Å) |
| --- | --- |
| O1=C2 | 1.190 |
| C2-C3 | 1.504 |
| C3-Br4 | 1.938 |
| C2-O5 | 1.369 |
| O5-N6 | 1.403 |
| N6=C7 | 1.267 |
| C7-O8 | 1.363 |
| O8-C9 | 1.362 |
| C9-F10 | 1.311 |
| C9-F11 | 1.329 |
| C9-F12 | 1.329 |

| angle | value (degrees) |
| --- | --- |
| O1-C2-C3 | 125.7 |
| O1-C2-O5 | 125.8 |
| C3-C2-O5 | 108.5 |
| C2-C3-Br4 | 109.7 |
| C2-O5-N6 | 111.8 |
| O5-N6-C7 | 109.9 |
| N6-C7-O8 | 123.5 |
| C7-O8-C9 | 115.3 |
| O8-C9-F10 | 107.6 |
| O8-C9-F11 | 111.6 |
| O8-C9-F12 | 111.5 |
| F10-C9-F11 | 109.3 |
| F10-C9-F12 | 109.3 |
| F11-C9-F12 | 107.5 |

**CC(=O)c1cccc(/C=C/CS)c1**

| bond | length (Å) |
| --- | --- |
| C1-C2 | 1.508 |
| C2=O3 | 1.215 |
| C2-C4 | 1.496 |
| C4:C5 | 1.393 |
| C5:C6 | 1.393 |
| C6:C7 | 1.386 |
| C7:C8 | 1.402 |
| C8-C9 | 1.467 |
| C9=C10 | 1.338 |
| C10-C11 | 1.488 |
| C11-S12 | 1.823 |
| C8:C13 | 1.393 |
| C13:C4 | 1.396 |

| angle | value (degrees) |
| --- | --- |
| C1-C2-O3 | 120.9 |
| C1-C2-C4 | 118.5 |
| O3-C2-C4 | 120.5 |
| C2-C4-C5 | 122.2 |
| C2-C4-C13 | 118.3 |
| C5-C4-C13 | 119.5 |
| C4-C5-C6 | 119.7 |
| C5-C6-C7 | 120.4 |
| C6-C7-C8 | 120.7 |
| C7-C8-C9 | 122.8 |
| C7-C8-C13 | 118.3 |
| C9-C8-C13 | 118.9 |
| C8-C9-C10 | 126.3 |
| C9-C10-C11 | 122.9 |